**Reaction energies (calculated, isolated molecules, 298.15 K, from a machine-learned potential, ±5 kJ/mol)**

reaction	heat of reaction (kJ/mol)	Gibbs energy of reaction (kJ/mol)
C(=CC12CCCCCC1CCCOC2)n1nnc2c1CCNC2 + [H][H] -> C1CCC2CCCOCC2(CCn2nnc3c2CCNC3)CC1	-111	-73
C(=CC12COCCC1CCCO2)c1ccc(CCCC2CC2)cc1 + Br -> BrC(CC12COCCC1CCCO2)c1ccc(CCCC2CC2)cc1	-48	-1
C(=CC1CCCCC1)c1nnno1 + C -> C=CC1CCCCC1 + Cc1nnno1	27	16